**Conformers, computed (isolated molecules, atoms numbered as in the SMILES, hydrogens last, ±0.1 kcal/mol)**

**S[C@@H]1CCC[C@@H](C2CC2)O1**

conformer  shape                                                                       relative energy (kcal/mol)
1          H11-S1-C2-C3 -173°; C5-C6-C7-C8 -156°; S1 on C2 axial; C7 on C6 equatorial  0.00
2          H11-S1-C2-C3 -173°; C5-C6-C7-C8 84°; S1 on C2 axial; C7 on C6 equatorial    0.55
3          H11-S1-C2-C3 38°; C5-C6-C7-C8 -87°; S1 on C2 axial; C7 on C6 equatorial     1.00
4          H11-S1-C2-C3 39°; C5-C6-C7-C8 157°; S1 on C2 axial; C7 on C6 equatorial     1.47
5          H11-S1-C2-C3 37°; C5-C6-C7-C8 45°; S1 on C2 axial; C7 on C6 equatorial      2.76

**S[C@@H]1CCC[C@H](C2CC2)O1**

conformer  shape                                                                           relative energy (kcal/mol)
1          H11-S1-C2-C3 54°; C5-C6-C7-C8 87°; S1 on C2 equatorial; C7 on C6 equatorial     0.00
2          H11-S1-C2-C3 52°; C5-C6-C7-C8 -156°; S1 on C2 equatorial; C7 on C6 equatorial   0.02
3          H11-S1-C2-C3 54°; C5-C6-C7-C8 -47°; S1 on C2 equatorial; C7 on C6 equatorial    1.53
4          H11-S1-C2-C3 -61°; C5-C6-C7-C8 156°; S1 on C2 equatorial; C7 on C6 equatorial   1.67
5          H11-S1-C2-C3 -60°; C5-C6-C7-C8 -155°; S1 on C2 equatorial; C7 on C6 equatorial  1.79

**CCc1oc(C(N)=O)cc1CN**

conformer  shape                                                                                            relative energy (kcal/mol)
1          C1-C2-C3-O4 71°; O4-C5-C6-N7 0°; C5-C6-N7-H18 179°; C9-C10-C11-N12 -118°; C10-C11-N12-H23 60°    0.00
2          C1-C2-C3-O4 -66°; O4-C5-C6-N7 1°; C5-C6-N7-H18 -177°; C9-C10-C11-N12 -70°; C10-C11-N12-H23 -54°  0.19
3          C1-C2-C3-O4 64°; O4-C5-C6-N7 -1°; C5-C6-N7-H18 176°; C9-C10-C11-N12 -52°; C10-C11-N12-H23 -63°   0.41